Computed proton affinities of C=CCOC(=O)NCCO (gas phase, 298.15 K, ±0.5 kcal/mol):

ion formed,atom,proton affinity (kcal/mol)
C=CCOC(=[OH+])NCCO,O,218.8
C=CC[OH+]C(=O)NCCO,O,200.2